**Bonds broken and formed, computed (isolated molecules, 298.15 K, bond dissociation enthalpies in kJ/mol, ±1.7 kJ/mol)**

NN=CF + Br -> NN=CBr + F; broken C-F in NN=CF 504.2, Br-H in Br 364.7; formed C-Br in NN=CBr 320.3, F-H in F 570.3; ΔH 868.9 - 890.6 = -21.7 kJ/mol

NN=CO + CCl -> CO + NN=CCl; broken O-C in NN=CO 451.3, C-Cl in CCl 349.7; formed O-C in CO 384.1, C-Cl in NN=CCl 380.5; ΔH 801.0 - 764.6 = 36.4 kJ/mol